A distorted molecule, calculated positions (Å) and forces (eV/Å, ±0.009). Atoms in the order of the SMILES, hydrogens last

C#CCc1ccc(-c2ccccc2)cc1

Energy above the relaxed shape: 4.342 eV

atom x y z Fx Fy Fz
C1 -4.170 2.047 2.827 0.405 -1.236 -0.348
C2 -3.936 1.048 2.247 -0.455 -2.801 -1.020
C3 -3.699 -0.261 1.688 1.312 0.607 -4.975
C4 -2.277 -0.133 0.913 -1.631 -1.311 3.638
C5 -1.167 -0.177 1.787 -0.395 -1.151 0.870
C6 0.056 -0.304 1.251 3.769 1.386 -2.306
C7 0.164 -0.176 -0.215 3.259 -0.197 2.237
C8 1.551 -0.104 -0.784 1.712 -2.348 -2.436
C9 2.670 0.485 -0.186 -2.081 -6.227 -8.395
C10 3.837 0.598 -0.792 -1.390 -5.589 -6.909
C11 4.073 -0.135 -2.035 -1.562 -0.068 1.013
C12 3.024 -0.935 -2.696 4.843 3.958 3.042
C13 1.892 -0.859 -2.037 -5.113 0.633 2.977
C14 -0.920 -0.143 -1.015 -0.129 -0.313 1.489
C15 -2.151 -0.203 -0.433 -2.885 0.990 -0.183
H16 -4.406 2.954 3.094 -0.947 4.090 1.555
H17 -4.374 -0.653 0.795 0.626 1.208 2.198
H18 -3.636 -1.008 2.414 0.108 -1.128 1.123
H19 -1.204 -0.401 2.862 -0.733 0.679 -0.413
H20 1.094 -0.276 1.825 -2.593 -0.410 -1.012
H21 2.492 1.016 0.493 -2.319 7.532 10.640
H22 4.565 1.065 -0.402 5.218 3.490 2.752
H23 5.040 -0.154 -2.481 0.660 0.311 -0.175
H24 3.309 -1.295 -3.616 -0.190 -1.393 -1.755
H25 1.047 -1.392 -2.386 -0.817 -0.545 -0.597
H26 -0.825 -0.093 -2.021 0.349 0.221 -2.951
H27 -3.116 -0.100 -0.975 0.977 -0.388 -0.060